## Conformers, calculated (isolated molecules, atoms numbered as in the SMILES, hydrogens last, machine-learned potential, ±0.004 eV)

### C=C/C=C(\C(=O)c1ccccc1)c1ccncc1

conformer: shape | energy above the lowest (eV)
1: C1-C2-C3-C4 -180°; C3-C4-C5-O6 -57°; C4-C5-C7-C8 -14°; C3-C4-C13-C14 -30° | 0.000
2: C1-C2-C3-C4 -180°; C3-C4-C5-O6 108°; C4-C5-C7-C8 -6°; C3-C4-C13-C14 -147° | 0.013
3: C1-C2-C3-C4 -178°; C3-C4-C5-O6 -112°; C4-C5-C7-C8 -172°; C3-C4-C13-C14 25° | 0.034

### C=C/C=C(\C(=O)c1ccco1)C(C)(C)C

1: C1-C2-C3-C4 -179°; C3-C4-C5-O6 109°; C4-C5-C7-C8 180°; C3-C4-C12-C13 11° | 0.000
2: C1-C2-C3-C4 -180°; C3-C4-C5-O6 -95°; C4-C5-C7-C8 -179°; C3-C4-C12-C13 58° | 0.084
3: C1-C2-C3-C4 41°; C3-C4-C5-O6 -114°; C4-C5-C7-C8 -178°; C3-C4-C12-C13 112° | 0.097
4: C1-C2-C3-C4 -41°; C3-C4-C5-O6 111°; C4-C5-C7-C8 -3°; C3-C4-C12-C13 132° | 0.117

### C=C/C=C(\C(=O)c1ccco1)P(C)C

1: C1-C2-C3-C4 -179°; C3-C4-C5-O6 -109°; C4-C5-C7-C8 -2°; C3-C4-P12-C13 -146° | 0.000
2: C1-C2-C3-C4 180°; C3-C4-C5-O6 107°; C4-C5-C7-C8 -178°; C3-C4-P12-C13 -121° | 0.002
3: C1-C2-C3-C4 -180°; C3-C4-C5-O6 112°; C4-C5-C7-C8 180°; C3-C4-P12-C13 -117° | 0.003